**Computed effects of one substituent (gas phase, 298.15 K, ±0.03 eV)**

Bond dissociation enthalpy:

| substituent | molecule | product | bond dissociation enthalpy (eV) |
| --- | --- | --- | --- |
| carbamoyl | COC(=O)c1cccc(C(=O)OCC(N)=O)c1 | COC(=O)c1c[c]cc(C(=O)OCC(N)=O)c1 + [H] | 4.896 |
| cyclopropyl | COC(=O)c1cccc(C(=O)OCC2CC2)c1 | COC(=O)c1c[c]cc(C(=O)OCC2CC2)c1 + [H] | 4.912 |
| dimethylamino | COC(=O)c1cccc(C(=O)OCN(C)C)c1 | COC(=O)c1c[c]cc(C(=O)OCN(C)C)c1 + [H] | 4.912 |
| aminomethyl | COC(=O)c1cccc(C(=O)OCCN)c1 | COC(=O)c1c[c]cc(C(=O)OCCN)c1 + [H] | 4.912 |
| tert-butyl | COC(=O)c1cccc(C(=O)OCC(C)(C)C)c1 | COC(=O)c1c[c]cc(C(=O)OCC(C)(C)C)c1 + [H] | 4.912 |
| methylthio | COC(=O)c1cccc(C(=O)OCSC)c1 | COC(=O)c1c[c]cc(C(=O)OCSC)c1 + [H] | 4.913 |
| isopropyl | COC(=O)c1cccc(C(=O)OCC(C)C)c1 | COC(=O)c1c[c]cc(C(=O)OCC(C)C)c1 + [H] | 4.913 |
| ethyl | CCCOC(=O)c1cccc(C(=O)OC)c1 | CCCOC(=O)c1c[c]cc(C(=O)OC)c1 + [H] | 4.913 |
| amino | COC(=O)c1cccc(C(=O)OCN)c1 | COC(=O)c1c[c]cc(C(=O)OCN)c1 + [H] | 4.914 |
| vinyl | C=CCOC(=O)c1cccc(C(=O)OC)c1 | C=CCOC(=O)c1c[c]cc(C(=O)OC)c1 + [H] | 4.914 |
| methyl | CCOC(=O)c1cccc(C(=O)OC)c1 | CCOC(=O)c1c[c]cc(C(=O)OC)c1 + [H] | 4.914 |
| H | COC(=O)c1cccc(C(=O)OC)c1 | COC(=O)c1c[c]cc(C(=O)OC)c1 + [H] | 4.915 |
| methoxy | COCOC(=O)c1cccc(C(=O)OC)c1 | COCOC(=O)c1c[c]cc(C(=O)OC)c1 + [H] | 4.915 |
| acetamido | COC(=O)c1cccc(C(=O)OCNC(C)=O)c1 | COC(=O)c1c[c]cc(C(=O)OCNC(C)=O)c1 + [H] | 4.915 |
| acetyl | COC(=O)c1cccc(C(=O)OCC(C)=O)c1 | COC(=O)c1c[c]cc(C(=O)OCC(C)=O)c1 + [H] | 4.916 |
| formyl | COC(=O)c1cccc(C(=O)OCC=O)c1 | COC(=O)c1c[c]cc(C(=O)OCC=O)c1 + [H] | 4.917 |
| ethynyl | C#CCOC(=O)c1cccc(C(=O)OC)c1 | C#CCOC(=O)c1c[c]cc(C(=O)OC)c1 + [H] | 4.917 |
| hydroxymethyl | COC(=O)c1cccc(C(=O)OCCO)c1 | COC(=O)c1c[c]cc(C(=O)OCCO)c1 + [H] | 4.917 |
| methoxycarbonyl | COC(=O)COC(=O)c1cccc(C(=O)OC)c1 | COC(=O)COC(=O)c1c[c]cc(C(=O)OC)c1 + [H] | 4.917 |
| acetoxy | COC(=O)c1cccc(C(=O)OCOC(C)=O)c1 | COC(=O)c1c[c]cc(C(=O)OCOC(C)=O)c1 + [H] | 4.917 |
| carboxy | COC(=O)c1cccc(C(=O)OCC(=O)O)c1 | COC(=O)c1c[c]cc(C(=O)OCC(=O)O)c1 + [H] | 4.917 |
| mercapto | COC(=O)c1cccc(C(=O)OCS)c1 | COC(=O)c1c[c]cc(C(=O)OCS)c1 + [H] | 4.918 |
| hydroxy | COC(=O)c1cccc(C(=O)OCO)c1 | COC(=O)c1c[c]cc(C(=O)OCO)c1 + [H] | 4.919 |
| chloro | COC(=O)c1cccc(C(=O)OCCl)c1 | COC(=O)c1c[c]cc(C(=O)OCCl)c1 + [H] | 4.920 |
| fluoro | COC(=O)c1cccc(C(=O)OCF)c1 | COC(=O)c1c[c]cc(C(=O)OCF)c1 + [H] | 4.922 |
| trifluoromethyl | COC(=O)c1cccc(C(=O)OCC(F)(F)F)c1 | COC(=O)c1c[c]cc(C(=O)OCC(F)(F)F)c1 + [H] | 4.922 |
| bromo | COC(=O)c1cccc(C(=O)OCBr)c1 | COC(=O)c1c[c]cc(C(=O)OCBr)c1 + [H] | 4.923 |
| cyano | COC(=O)c1cccc(C(=O)OCC#N)c1 | COC(=O)c1c[c]cc(C(=O)OCC#N)c1 + [H] | 4.924 |
| methylsulfonyl | COC(=O)c1cccc(C(=O)OCS(C)(=O)=O)c1 | COC(=O)c1c[c]cc(C(=O)OCS(C)(=O)=O)c1 + [H] | 4.925 |
| nitro | COC(=O)c1cccc(C(=O)OC[N+](=O)[O-])c1 | COC(=O)c1c[c]cc(C(=O)OC[N+](=O)[O-])c1 + [H] | 4.928 |

Hydrolysis of the C(=O)-N bond with O:

| substituent | molecule | product | reaction enthalpy (eV) |
| --- | --- | --- | --- |
| acetoxy | CC(=O)ON(CC#N)C(=O)O | CC(=O)ONCC#N + O=C(O)O | -0.089 |
| propynyl | CC#CN(CC#N)C(=O)O | CC#CNCC#N + O=C(O)O | 0.154 |
| tert-butyl | CC(C)(C)N(CC#N)C(=O)O | CC(C)(C)NCC#N + O=C(O)O | 0.170 |
| cyanomethyl | N#CCN(CC#N)C(=O)O | N#CCNCC#N + O=C(O)O | 0.217 |
| H | N#CCNC(=O)O | N#CCN + O=C(O)O | 0.245 |
| cyclobutyl | N#CCN(C(=O)O)C1CCC1 | N#CCNC1CCC1 + O=C(O)O | 0.253 |
| trimethylsilyl | C[Si](C)(C)N(CC#N)C(=O)O | C[Si](C)(C)NCC#N + O=C(O)O | 0.354 |